## Heats of reaction (calculated, gas phase, 298.15 K, from a machine-learned potential, ±0.6 kcal/mol)

| reaction | type | heat of reaction (kcal/mol) |
| --- | --- | --- |
| CS(=O)(=O)C=CCCN + Br (hydrogen bromide) ⇌ CS(=O)(=O)CC(Br)CCN | addition of hydrogen bromide to the C=C bond | -17.5 |
| CS(=O)(=O)C=CCCN + Br (hydrogen bromide) ⇌ CS(=O)(=O)C(Br)CCCN | addition of hydrogen bromide to the C=C bond | -15.7 |
| CS(=O)(=O)C=CCCN + ClCl (chlorine) ⇌ NCCC=CS(=O)(=O)CCl + Cl (hydrogen chloride) | chlorination of a saturated carbon | -23.1 |
| CS(=O)(=O)C=CCCN + BrBr (bromine) ⇌ CS(=O)(=O)C(Br)C(Br)CCN | addition of bromine to the C=C bond | -24.2 |